# Computed geometry and vibrations of CO/C(CC(C)=O)=N/Cc1ccc(C#N)cc1, C13H14N2O2 (gas phase, Å, at the energy minimum)

31
CO/C(CC(C)=O)=N/Cc1ccc(C#N)cc1 C13H14N2O2
C 2.5708 -2.2909 -1.5614
O 1.4174 -2.7717 -0.8707
C 0.9819 -1.9983 0.1433
C -0.2615 -2.5811 0.7638
C -1.5118 -1.7654 0.4599
C -1.7171 -1.3428 -0.9682
O -2.2888 -1.4798 1.3424
N 1.5866 -0.9268 0.4471
C 1.0414 -0.0848 1.5013
C 0.3437 1.1163 0.9076
C -0.9103 1.5075 1.3701
C -1.5557 2.6091 0.8224
C -0.9427 3.3281 -0.2024
C -1.6081 4.4584 -0.7831
N -2.1451 5.3691 -1.2562
C 0.3163 2.9439 -0.6735
C 0.9502 1.8441 -0.1191
H 2.3737 -1.3121 -1.9931
H 3.4150 -2.2102 -0.8809
H 2.7673 -3.0229 -2.3367
H -0.1656 -2.6610 1.8438
H -0.4040 -3.5792 0.3499
H -2.7318 -0.9826 -1.1034
H -1.5018 -2.1638 -1.6511
H -1.0162 -0.5368 -1.1970
H 0.3463 -0.6042 2.1659
H 1.8795 0.2567 2.1108
H -1.3988 0.9344 2.1462
H -2.5323 2.9056 1.1761
H 0.7833 3.5079 -1.4677
H 1.9182 1.5335 -0.4861

Frequencies (harmonic, cm-1): 21, 36, 49, 61, 72, 96, 111, 117, 142, 189, 211, 230, 237, 283, 334, 360, 379, 408, 427, 446, 498, 516, 524, 549, 563, 622, 654, 704, 717, 751, 803, 831, 846, 858, 867, 880, 976, 994, 1009, 1020, 1032, 1042, 1079, 1103, 1131, 1177, 1185, 1198, 1218, 1225, 1232, 1247, 1260, 1286, 1314, 1336, 1349, 1381, 1399, 1444, 1466, 1471, 1479, 1485, 1490, 1508, 1514, 1546, 1612, 1659, 1725, 1774, 2280, 3029, 3039, 3057, 3072, 3074, 3112, 3136, 3139, 3167, 3172, 3191, 3195, 3210, 3211
Zero-point energy: 651.0 kJ/mol
Entropy at 298.15 K (vibrations below 60 cm^-1 counted as 60): 553.4 J/(mol K)
Rotational constants (GHz): 0.803, 0.277, 0.245